Electron affinities of radicals (computed, isolated molecules, 298.15 K, from a machine-learned potential, ±0.4 kcal/mol)

radical	anion	electron affinity (kcal/mol)
C=CCB([O])O	C=CCB([O-])O	72.6